## Bond lengths and angles, calculated (isolated molecules, atoms numbered as in the SMILES, hydrogens last)

### Clc1ccc(C=C=CCc2ccco2)cc1

bond: length (Å)
Cl1-C2: 1.731
C2:C3: 1.386
C3:C4: 1.390
C4:C5: 1.395
C5-C6: 1.471
C6=C7: 1.314
C7=C8: 1.306
C8-C9: 1.512
C9-C10: 1.487
C10:C11: 1.356
C11:C12: 1.434
C12:C13: 1.353
C13:O14: 1.362
C5:C15: 1.399
C15:C16: 1.386
C16:C2: 1.391
O14:C10: 1.363

angle: value (degrees)
Cl1-C2-C3: 119.6
Cl1-C2-C16: 119.4
C3-C2-C16: 121.0
C2-C3-C4: 119.1
C3-C4-C5: 121.1
C4-C5-C6: 119.5
C4-C5-C15: 118.6
C6-C5-C15: 121.8
C5-C6-C7: 124.2
C6-C7-C8: 177.3
C7-C8-C9: 123.1
C8-C9-C10: 111.5
C9-C10-C11: 133.5
C9-C10-O14: 116.4

### C#C[C@H](/C=C\c1ccc(Cl)cc1)OC=C

bond: length (Å)
C1#C2: 1.205
C2-C3: 1.468
C3-C4: 1.501
C4=C5: 1.339
C5-C6: 1.471
C6:C7: 1.399
C7:C8: 1.387
C8:C9: 1.389
C9-Cl10: 1.731
C9:C11: 1.388
C11:C12: 1.389
C3-O13: 1.430
O13-C14: 1.360
C14=C15: 1.333
C12:C6: 1.398

angle: value (degrees)
C1-C2-C3: 178.1
C2-C3-C4: 110.4
C2-C3-O13: 111.3
C4-C3-O13: 107.7
C3-C4-C5: 124.7
C4-C5-C6: 127.2
C5-C6-C7: 119.2
C5-C6-C12: 122.4
C7-C6-C12: 118.4
C6-C7-C8: 121.2
C7-C8-C9: 119.0
C8-C9-Cl10: 119.4
C8-C9-C11: 121.0
Cl10-C9-C11: 119.5